# Conformers of O/N=C(/CCl)CCCl, computed (isolated molecules, atoms numbered as in the SMILES, hydrogens last, ±0.1 kcal/mol)

conformer: shape, ΔE (kcal/mol)
- 1: H9-O1-N2-C3 178°; N2-C3-C4-Cl5 115°; N2-C3-C6-C7 75°; C3-C6-C7-Cl8 62°, 0.00
- 2: H9-O1-N2-C3 179°; N2-C3-C4-Cl5 -120°; N2-C3-C6-C7 75°; C3-C6-C7-Cl8 -179°, 0.52
- 3: H9-O1-N2-C3 178°; N2-C3-C4-Cl5 -119°; N2-C3-C6-C7 -147°; C3-C6-C7-Cl8 62°, 0.58
- 4: H9-O1-N2-C3 178°; N2-C3-C4-Cl5 116°; N2-C3-C6-C7 78°; C3-C6-C7-Cl8 178°, 1.12
- 5: H9-O1-N2-C3 -180°; N2-C3-C4-Cl5 -115°; N2-C3-C6-C7 104°; C3-C6-C7-Cl8 -58°, 3.26